**Computed bond dissociation enthalpies (gas phase, 298.15 K, some bonds left out, machine-learned potential, ±0.5 kcal/mol)**

**CSc1cc(OC(C)=O)n[nH]1**

{"bond": "C-H", "radicals_formed": "CSc1[c]c(OC(C)=O)n[nH]1 + [H]", "bond_dissociation_enthalpy_kcal_per_mol": 121.5}
{"bond": "C-O", "radicals_formed": "CSc1c[c]n[nH]1 + CC([O])=O", "bond_dissociation_enthalpy_kcal_per_mol": 103.7}
{"bond": "C-H", "radicals_formed": "[CH2]C(=O)Oc1cc(SC)[nH]n1 + [H]", "bond_dissociation_enthalpy_kcal_per_mol": 99.0}
{"bond": "C-H", "radicals_formed": "[CH2]Sc1cc(OC(C)=O)n[nH]1 + [H]", "bond_dissociation_enthalpy_kcal_per_mol": 95.4}
{"bond": "N-H", "radicals_formed": "CSC1=CC(OC(C)=O)=N[N]1 + [H]", "bond_dissociation_enthalpy_kcal_per_mol": 94.7}
{"bond": "C-C", "radicals_formed": "CSc1cc(O[C]=O)n[nH]1 + [CH3]", "bond_dissociation_enthalpy_kcal_per_mol": 94.1}
{"bond": "C-S", "radicals_formed": "C[S] + CC(=O)Oc1c[c][nH]n1", "bond_dissociation_enthalpy_kcal_per_mol": 93.0}
{"bond": "C-O", "radicals_formed": "CSc1cc([O])n[nH]1 + C[C]=O", "bond_dissociation_enthalpy_kcal_per_mol": 74.1}
{"bond": "C-S", "radicals_formed": "[CH3] + CC(=O)Oc1cc([S])[nH]n1", "bond_dissociation_enthalpy_kcal_per_mol": 63.1}

**CC(=O)OC1CCC(=O)C(C(C)C)C1**

{"bond": "C-H", "radicals_formed": "[CH2]C(C)C1CC(OC(C)=O)CCC1=O + [H]", "bond_dissociation_enthalpy_kcal_per_mol": 101.5}
{"bond": "C-O", "radicals_formed": "C[C]=O + CC(C)C1CC([O])CCC1=O", "bond_dissociation_enthalpy_kcal_per_mol": 101.2}
{"bond": "C-H", "radicals_formed": "CC(=O)OC1[CH]CC(=O)C(C(C)C)C1 + [H]", "bond_dissociation_enthalpy_kcal_per_mol": 99.8}
{"bond": "C-H", "radicals_formed": "CC(=O)OC1[CH]C(C(C)C)C(=O)CC1 + [H]", "bond_dissociation_enthalpy_kcal_per_mol": 99.8}
{"bond": "C-H", "radicals_formed": "CC(=O)O[C]1CCC(=O)C(C(C)C)C1 + [H]", "bond_dissociation_enthalpy_kcal_per_mol": 99.4}
{"bond": "C-H", "radicals_formed": "[CH2]C(=O)OC1CCC(=O)C(C(C)C)C1 + [H]", "bond_dissociation_enthalpy_kcal_per_mol": 98.7}
{"bond": "C-H", "radicals_formed": "C[C](C)C1CC(OC(C)=O)CCC1=O + [H]", "bond_dissociation_enthalpy_kcal_per_mol": 96.4}
{"bond": "C-C", "radicals_formed": "[CH3] + CC(C)C1CC(O[C]=O)CCC1=O", "bond_dissociation_enthalpy_kcal_per_mol": 94.2}
{"bond": "C-H", "radicals_formed": "CC(=O)OC1C[CH]C(=O)C(C(C)C)C1 + [H]", "bond_dissociation_enthalpy_kcal_per_mol": 92.9}
{"bond": "C-O", "radicals_formed": "CC([O])=O + CC(C)C1C[CH]CCC1=O", "bond_dissociation_enthalpy_kcal_per_mol": 90.5}
{"bond": "C-H", "radicals_formed": "CC(=O)OC1CCC(=O)[C](C(C)C)C1 + [H]", "bond_dissociation_enthalpy_kcal_per_mol": 88.3}
{"bond": "C-C", "radicals_formed": "C[CH]C1CC(OC(C)=O)CCC1=O + [CH3]", "bond_dissociation_enthalpy_kcal_per_mol": 87.6}
{"bond": "C-C", "radicals_formed": "CC(=O)OC1C[CH]C(=O)CC1 + C[CH]C", "bond_dissociation_enthalpy_kcal_per_mol": 78.6}

**N=C=NCc1ccccc1**

{"bond": "C-H", "radicals_formed": "N=C=NCc1[c]cccc1 + [H]", "bond_dissociation_enthalpy_kcal_per_mol": 113.0}
{"bond": "C-H", "radicals_formed": "N=C=NCc1cc[c]cc1 + [H]", "bond_dissociation_enthalpy_kcal_per_mol": 112.9}
{"bond": "C-H", "radicals_formed": "N=C=NCc1c[c]ccc1 + [H]", "bond_dissociation_enthalpy_kcal_per_mol": 112.8}
{"bond": "C-C", "radicals_formed": "[CH2]N=C=N + [c]1ccccc1", "bond_dissociation_enthalpy_kcal_per_mol": 95.4}
{"bond": "N-H", "radicals_formed": "[N]=C=NCc1ccccc1 + [H]", "bond_dissociation_enthalpy_kcal_per_mol": 89.2}
{"bond": "C-H", "radicals_formed": "N=C=N[CH]c1ccccc1 + [H]", "bond_dissociation_enthalpy_kcal_per_mol": 81.1}
{"bond": "C-N", "radicals_formed": "[N]=C=N + [CH2]c1ccccc1", "bond_dissociation_enthalpy_kcal_per_mol": 62.1}

**CC(=O)Oc1ccc2cccc(Br)c2c1**

{"bond": "C-H", "radicals_formed": "CC(=O)Oc1[c]c2c(Br)cccc2cc1 + [H]", "bond_dissociation_enthalpy_kcal_per_mol": 115.5}
{"bond": "C-H", "radicals_formed": "CC(=O)Oc1[c]cc2cccc(Br)c2c1 + [H]", "bond_dissociation_enthalpy_kcal_per_mol": 114.2}
{"bond": "C-H", "radicals_formed": "CC(=O)Oc1ccc2cc[c]c(Br)c2c1 + [H]", "bond_dissociation_enthalpy_kcal_per_mol": 113.9}
{"bond": "C-H", "radicals_formed": "CC(=O)Oc1ccc2[c]ccc(Br)c2c1 + [H]", "bond_dissociation_enthalpy_kcal_per_mol": 113.7}
{"bond": "C-H", "radicals_formed": "CC(=O)Oc1c[c]c2cccc(Br)c2c1 + [H]", "bond_dissociation_enthalpy_kcal_per_mol": 113.5}
{"bond": "C-H", "radicals_formed": "CC(=O)Oc1ccc2c[c]cc(Br)c2c1 + [H]", "bond_dissociation_enthalpy_kcal_per_mol": 113.1}
{"bond": "C-O", "radicals_formed": "CC([O])=O + Brc1cccc2cc[c]cc12", "bond_dissociation_enthalpy_kcal_per_mol": 100.3}
{"bond": "C-H", "radicals_formed": "[CH2]C(=O)Oc1ccc2cccc(Br)c2c1 + [H]", "bond_dissociation_enthalpy_kcal_per_mol": 98.5}
{"bond": "C-C", "radicals_formed": "[CH3] + O=[C]Oc1ccc2cccc(Br)c2c1", "bond_dissociation_enthalpy_kcal_per_mol": 94.4}
{"bond": "C-Br", "radicals_formed": "CC(=O)Oc1ccc2ccc[c]c2c1 + [Br]", "bond_dissociation_enthalpy_kcal_per_mol": 82.5}
{"bond": "C-O", "radicals_formed": "C[C]=O + [O]c1ccc2cccc(Br)c2c1", "bond_dissociation_enthalpy_kcal_per_mol": 74.5}

**NC(=O)CC(=O)N=COc1ccccc1**

{"bond": "C-H", "radicals_formed": "NC(=O)CC(=O)N=COc1[c]cccc1 + [H]", "bond_dissociation_enthalpy_kcal_per_mol": 114.3}
{"bond": "N-H", "radicals_formed": "[NH]C(=O)CC(=O)N=COc1ccccc1 + [H]", "bond_dissociation_enthalpy_kcal_per_mol": 113.8}
{"bond": "C-H", "radicals_formed": "NC(=O)CC(=O)N=COc1cc[c]cc1 + [H]", "bond_dissociation_enthalpy_kcal_per_mol": 113.5}
{"bond": "C-H", "radicals_formed": "NC(=O)CC(=O)N=COc1c[c]ccc1 + [H]", "bond_dissociation_enthalpy_kcal_per_mol": 113.1}
{"bond": "C-H", "radicals_formed": "NC(=O)CC(=O)N=[C]Oc1ccccc1 + [H]", "bond_dissociation_enthalpy_kcal_per_mol": 104.0}
{"bond": "C-N", "radicals_formed": "[NH2] + O=[C]CC(=O)N=COc1ccccc1", "bond_dissociation_enthalpy_kcal_per_mol": 100.8}
{"bond": "C-O", "radicals_formed": "NC(=O)CC(=O)N=C[O] + [c]1ccccc1", "bond_dissociation_enthalpy_kcal_per_mol": 93.3}
{"bond": "C-H", "radicals_formed": "NC(=O)[CH]C(=O)N=COc1ccccc1 + [H]", "bond_dissociation_enthalpy_kcal_per_mol": 91.5}
{"bond": "C-N", "radicals_formed": "NC(=O)C[C]=O + [N]=COc1ccccc1", "bond_dissociation_enthalpy_kcal_per_mol": 86.2}
{"bond": "C-C", "radicals_formed": "[CH2]C(N)=O + O=[C]N=COc1ccccc1", "bond_dissociation_enthalpy_kcal_per_mol": 84.1}
{"bond": "C-C", "radicals_formed": "N[C]=O + [CH2]C(=O)N=COc1ccccc1", "bond_dissociation_enthalpy_kcal_per_mol": 82.9}
{"bond": "C-O", "radicals_formed": "[CH]=NC(=O)CC(N)=O + [O]c1ccccc1", "bond_dissociation_enthalpy_kcal_per_mol": 78.0}

**NCCOC(=O)C(O)C1CC1**

{"bond": "O-H", "radicals_formed": "NCCOC(=O)C([O])C1CC1 + [H]", "bond_dissociation_enthalpy_kcal_per_mol": 110.9}
{"bond": "C-H", "radicals_formed": "NCCOC(=O)C(O)C1[CH]C1 + [H]", "bond_dissociation_enthalpy_kcal_per_mol": 109.0}
{"bond": "C-H", "radicals_formed": "NCCOC(=O)C(O)[C]1CC1 + [H]", "bond_dissociation_enthalpy_kcal_per_mol": 107.9}
{"bond": "C-O", "radicals_formed": "NCC[O] + O=[C]C(O)C1CC1", "bond_dissociation_enthalpy_kcal_per_mol": 101.6}
{"bond": "N-H", "radicals_formed": "[NH]CCOC(=O)C(O)C1CC1 + [H]", "bond_dissociation_enthalpy_kcal_per_mol": 101.1}
{"bond": "C-H", "radicals_formed": "NC[CH]OC(=O)C(O)C1CC1 + [H]", "bond_dissociation_enthalpy_kcal_per_mol": 98.5}
{"bond": "C-H", "radicals_formed": "N[CH]COC(=O)C(O)C1CC1 + [H]", "bond_dissociation_enthalpy_kcal_per_mol": 91.3}
{"bond": "C-C", "radicals_formed": "NCCO[C]=O + O[CH]C1CC1", "bond_dissociation_enthalpy_kcal_per_mol": 88.8}
{"bond": "C-O", "radicals_formed": "NCCOC(=O)[CH]C1CC1 + [OH]", "bond_dissociation_enthalpy_kcal_per_mol": 86.7}
{"bond": "C-N", "radicals_formed": "[NH2] + [CH2]COC(=O)C(O)C1CC1", "bond_dissociation_enthalpy_kcal_per_mol": 86.6}
{"bond": "C-C", "radicals_formed": "NCCOC(=O)[CH]O + [CH]1CC1", "bond_dissociation_enthalpy_kcal_per_mol": 85.0}
{"bond": "C-C", "radicals_formed": "[CH2]N + [CH2]OC(=O)C(O)C1CC1", "bond_dissociation_enthalpy_kcal_per_mol": 83.2}
{"bond": "C-H", "radicals_formed": "NCCOC(=O)[C](O)C1CC1 + [H]", "bond_dissociation_enthalpy_kcal_per_mol": 82.9}

**COCC(=O)C=C(O)S**

{"bond": "C-H", "radicals_formed": "COCC(=O)[C]=C(O)S + [H]", "bond_dissociation_enthalpy_kcal_per_mol": 118.7}
{"bond": "C-O", "radicals_formed": "COCC(=O)C=[C]S + [OH]", "bond_dissociation_enthalpy_kcal_per_mol": 114.8}
{"bond": "C-C", "radicals_formed": "COC[C]=O + [CH]=C(O)S", "bond_dissociation_enthalpy_kcal_per_mol": 111.3}
{"bond": "C-H", "radicals_formed": "[CH2]OCC(=O)C=C(O)S + [H]", "bond_dissociation_enthalpy_kcal_per_mol": 96.8}
{"bond": "O-H", "radicals_formed": "COCC(=O)C=C([O])S + [H]", "bond_dissociation_enthalpy_kcal_per_mol": 90.9}
{"bond": "S-H", "radicals_formed": "COCC(=O)C=C(O)[S] + [H]", "bond_dissociation_enthalpy_kcal_per_mol": 85.0}
{"bond": "C-C", "radicals_formed": "[CH2]OC + O=[C]C=C(O)S", "bond_dissociation_enthalpy_kcal_per_mol": 84.7}
{"bond": "C-H", "radicals_formed": "CO[CH]C(=O)C=C(O)S + [H]", "bond_dissociation_enthalpy_kcal_per_mol": 84.5}
{"bond": "C-O", "radicals_formed": "[CH3] + [O]CC(=O)C=C(O)S", "bond_dissociation_enthalpy_kcal_per_mol": 84.1}
{"bond": "C-O", "radicals_formed": "C[O] + [CH2]C(=O)C=C(O)S", "bond_dissociation_enthalpy_kcal_per_mol": 78.1}

**C=CS(=O)(=O)CCC=O**

{"bond": "C-H", "radicals_formed": "C=[C]S(=O)(=O)CCC=O + [H]", "bond_dissociation_enthalpy_kcal_per_mol": 111.6}
{"bond": "C-H", "radicals_formed": "[CH]=CS(=O)(=O)CCC=O + [H]", "bond_dissociation_enthalpy_kcal_per_mol": 111.2}
{"bond": "C-H", "radicals_formed": "C=CS(=O)(=O)[CH]CC=O + [H]", "bond_dissociation_enthalpy_kcal_per_mol": 101.1}
{"bond": "C-H", "radicals_formed": "C=CS(=O)(=O)C[CH]C=O + [H]", "bond_dissociation_enthalpy_kcal_per_mol": 90.8}
{"bond": "C-H", "radicals_formed": "C=CS(=O)(=O)CC[C]=O + [H]", "bond_dissociation_enthalpy_kcal_per_mol": 90.3}
{"bond": "C-C", "radicals_formed": "[CH2]S(=O)(=O)C=C + [CH2]C=O", "bond_dissociation_enthalpy_kcal_per_mol": 86.0}
{"bond": "C-C", "radicals_formed": "[CH2]CS(=O)(=O)C=C + [CH]=O", "bond_dissociation_enthalpy_kcal_per_mol": 83.2}
{"bond": "C-S", "radicals_formed": "[CH]=C + O=CCC[S](=O)=O", "bond_dissociation_enthalpy_kcal_per_mol": 79.8}
{"bond": "C-S", "radicals_formed": "C=C[S](=O)=O + [CH2]CC=O", "bond_dissociation_enthalpy_kcal_per_mol": 71.9}